Computed bonds broken and formed (gas phase, 298.15 K, bond dissociation enthalpies in kJ/mol, from a machine-learned potential, ±2 kJ/mol):

O=[N+]([O-])C1NCCO1 + hydrogen ([H][H]) → C1COCN1 + O=[NH+][O-]
Broken: C-N in O=[N+]([O-])C1NCCO1 246, H-H in hydrogen ([H][H]) 435
Formed: C-H in C1COCN1 390, N-H in O=[NH+][O-] 294
ΔH = 681 - 684 = -3 kJ/mol

O=[N+]([O-])C1SC1C=NO + ammonia (N) → NC=NO + O=[N+]([O-])C1CS1
Broken: C-C in O=[N+]([O-])C1SC1C=NO 408, N-H in ammonia (N) 449
Formed: C-N in NC=NO 433, C-H in O=[N+]([O-])C1CS1 422
ΔH = 857 - 855 = 2 kJ/mol